Calculated interaction energies (isolated molecules, molecules kept rigid in the shapes that they have in contact, zero with the same shapes far apart, from a machine-learned potential, ±0.1 kcal/mol)

OC=O and Fc1ccccc1, H···F:

| distance (Å) | energy (kcal/mol) |
| --- | --- |
| 1.51 | -1.1 |
| 1.71 | -4.9 |
| 1.91 | -5.7 |
| 2.11 | -5.3 |
| 2.31 | -4.5 |
| 2.61 | -3.4 |
| 2.91 | -2.5 |
| 3.41 | -1.5 |
| 3.91 | -1.0 |
| 4.91 | -0.4 |
| 5.91 | -0.2 |
| 7.91 | -0.1 |

OC=O and Oc1ccccn1, H···N:

| distance (Å) | energy (kcal/mol) |
| --- | --- |
| 1.28 | -2.9 |
| 1.48 | -17.0 |
| 1.68 | -19.8 |
| 1.88 | -18.4 |
| 2.08 | -15.6 |
| 2.38 | -11.3 |
| 2.68 | -7.9 |
| 3.18 | -4.3 |
| 3.68 | -2.4 |
| 4.68 | -0.9 |
| 5.68 | -0.3 |
| 7.68 | -0.1 |

COCC(=N)N and CSC, H···S:

| distance (Å) | energy (kcal/mol) |
| --- | --- |
| 2.34 | -3.1 |
| 2.54 | -5.4 |
| 2.74 | -6.0 |
| 2.94 | -5.7 |
| 3.14 | -5.0 |
| 3.44 | -3.9 |
| 3.74 | -3.0 |
| 4.24 | -1.9 |
| 4.74 | -1.2 |
| 5.74 | -0.5 |
| 6.74 | -0.3 |
| 8.74 | -0.1 |

CS and O=c1cccc[nH]1, S···H:

| distance (Å) | energy (kcal/mol) |
| --- | --- |
| 2.05 | -3.0 |
| 2.25 | -6.3 |
| 2.45 | -7.0 |
| 2.65 | -6.6 |
| 2.85 | -5.8 |
| 3.15 | -4.5 |
| 3.45 | -3.4 |
| 3.95 | -2.1 |
| 4.45 | -1.3 |
| 5.45 | -0.6 |
| 6.45 | -0.3 |
| 8.45 | -0.1 |

CP(C)CC=N and CCl, H···Cl:

| distance (Å) | energy (kcal/mol) |
| --- | --- |
| 2.45 | -2.8 |
| 2.65 | -4.6 |
| 2.85 | -5.0 |
| 3.05 | -4.8 |
| 3.25 | -4.2 |
| 3.55 | -3.4 |
| 3.85 | -2.6 |
| 4.35 | -1.6 |
| 4.85 | -1.1 |
| 5.85 | -0.5 |
| 6.85 | -0.2 |
| 8.85 | -0.1 |

FC[C@@H]1CN1 and c1ccncc1, H···N:

| distance (Å) | energy (kcal/mol) |
| --- | --- |
| 1.76 | -3.5 |
| 1.96 | -6.3 |
| 2.16 | -7.0 |
| 2.36 | -6.6 |
| 2.56 | -5.9 |
| 2.86 | -4.6 |
| 3.16 | -3.5 |
| 3.66 | -2.2 |
| 4.16 | -1.4 |
| 5.16 | -0.6 |
| 6.16 | -0.3 |
| 8.16 | -0.1 |